**Isomers (calculated, gas phase, 298.15 K, from a machine-learned potential, ±2 kJ/mol)**

**C11H14N2O**

isomer: relative enthalpy (kJ/mol)
NN1C[C@H](Cc2ccccc2)CC1=O: 71.1
NN1CC[C@H](c2ccccc2)CC1=O: 70.0
NC[C@H]1NC(=O)[C@@H]1Cc1ccccc1: 63.5
C=C[C@H](CN)NC(=O)c1ccccc1: 58.9
NC[C@H]1CC[C@H](c2ccncc2)C1=O: 58.3
Cc1ccc([C@H]2NC(=O)[C@@H]2CN)cc1: 53.8
Nc1ccc([C@H]2CC[C@H](N)C2=O)cc1: 32.2
N[C@H]1CCN(c2ccccc2)C(=O)C1: 12.4
C=C(C)NC(=O)Nc1ccc(C)cc1: 9.5
NC[C@H]1CC(=O)N(c2ccccc2)C1: 4.1
N[C@H]1CC(=O)N(Cc2ccccc2)C1: 3.7
NCN1C[C@H](c2ccccc2)CC1=O: 0.0

**C20H34O2S**

COC(=O)[C@H]1CSCC[C@H]1[C@@H](C)[C@H]1C[C@@H]2CCCCCC[C@@H]2C1: 13.2
COC(=O)[C@H]1CSCC[C@H]1[C@H](C)[C@@H]1C[C@@H]2CCCCCC[C@@H]2C1: 7.7
COC(=O)[C@H]1CSCC[C@H]1[C@H](C)C1C[C@H]2CCCCCC[C@@H]2C1: 0.0